Bond dissociation enthalpies (computed, isolated molecules, 298.15 K, some bonds left out, ±0.02 eV):

**O=C(O)c1ccncc1[N+](=O)[O-]**

bond: radicals formed | bond dissociation enthalpy (eV)
- C-N: O=C(O)c1[c]cncc1 + O=[N+][O-] | 2.860
- C-C: O=[C]O + O=[N+]([O-])c1[c]ccnc1 | 4.367
- C-H: O=C(O)c1c[c]ncc1[N+](=O)[O-] + hydrogen atom, [H] | 4.718
- C-H: O=C(O)c1ccn[c]c1[N+](=O)[O-] + hydrogen atom, [H] | 4.752
- O-H: [O]C(=O)c1ccncc1[N+](=O)[O-] + hydrogen atom, [H] | 4.841
- C-H: O=C(O)c1[c]cncc1[N+](=O)[O-] + hydrogen atom, [H] | 4.997

**O=C(O)c1cnccc1-c1ccccc1**

- C-C: O=[C]O + [c]1cnccc1-c1ccccc1 | 4.424
- C-O: O=[C]c1cnccc1-c1ccccc1 + hydroxyl radical, [OH] | 4.618
- C-H: O=C(O)c1cn[c]cc1-c1ccccc1 + hydrogen atom, [H] | 4.671
- C-H: O=C(O)c1[c]nccc1-c1ccccc1 + hydrogen atom, [H] | 4.689
- O-H: [O]C(=O)c1cnccc1-c1ccccc1 + hydrogen atom, [H] | 4.696
- C-H: O=C(O)c1cnccc1-c1c[c]ccc1 + hydrogen atom, [H] | 4.894
- C-H: O=C(O)c1cnccc1-c1cc[c]cc1 + hydrogen atom, [H] | 4.903
- C-H: O=C(O)c1cnccc1-c1[c]cccc1 + hydrogen atom, [H] | 4.903
- C-H: O=C(O)c1cnc[c]c1-c1ccccc1 + hydrogen atom, [H] | 4.933
- C-C: O=C(O)c1[c]ccnc1 + phenyl radical, [c]1ccccc1 | 4.976

**O=C(O)c1cnccc1Br**

- C-Br: O=C(O)c1[c]ccnc1 + bromine atom, [Br] | 3.361
- C-C: O=[C]O + Brc1[c]cncc1 | 4.457
- C-O: O=[C]c1cnccc1Br + hydroxyl radical, [OH] | 4.629
- C-H: O=C(O)c1cn[c]cc1Br + hydrogen atom, [H] | 4.682
- C-H: O=C(O)c1[c]nccc1Br + hydrogen atom, [H] | 4.684
- O-H: [O]C(=O)c1cnccc1Br + hydrogen atom, [H] | 4.695
- C-H: O=C(O)c1cnc[c]c1Br + hydrogen atom, [H] | 4.971

**O=C(O)c1cnccc1Cc1ccccc1**

- C-H: O=C(O)c1cnccc1[CH]c1ccccc1 + hydrogen atom, [H] | 3.658
- C-C: O=C(O)c1[c]ccnc1 + benzyl radical, [CH2]c1ccccc1 | 3.944
- C-C: [CH2]c1ccncc1C(=O)O + phenyl radical, [c]1ccccc1 | 3.977
- C-C: O=[C]O + [c]1cnccc1Cc1ccccc1 | 4.566
- C-H: O=C(O)c1cn[c]cc1Cc1ccccc1 + hydrogen atom, [H] | 4.668
- C-H: O=C(O)c1[c]nccc1Cc1ccccc1 + hydrogen atom, [H] | 4.680
- C-O: O=[C]c1cnccc1Cc1ccccc1 + hydroxyl radical, [OH] | 4.689
- O-H: [O]C(=O)c1cnccc1Cc1ccccc1 + hydrogen atom, [H] | 4.739
- C-H: O=C(O)c1cnccc1Cc1[c]cccc1 + hydrogen atom, [H] | 4.884
- C-H: O=C(O)c1cnccc1Cc1c[c]ccc1 + hydrogen atom, [H] | 4.887
- C-H: O=C(O)c1cnccc1Cc1cc[c]cc1 + hydrogen atom, [H] | 4.901
- C-H: O=C(O)c1cnc[c]c1Cc1ccccc1 + hydrogen atom, [H] | 4.923

**O=C(O)c1cnccc1F**

- C-C: O=[C]O + Fc1[c]cncc1 | 4.556
- C-H: O=C(O)c1cn[c]cc1F + hydrogen atom, [H] | 4.694
- C-O: O=[C]c1cnccc1F + hydroxyl radical, [OH] | 4.703
- C-H: O=C(O)c1[c]nccc1F + hydrogen atom, [H] | 4.724
- O-H: [O]C(=O)c1cnccc1F + hydrogen atom, [H] | 4.770
- C-H: O=C(O)c1cnc[c]c1F + hydrogen atom, [H] | 5.030
- C-F: O=C(O)c1[c]ccnc1 + fluorine atom, [F] | 5.367

**O=C(O)c1cnccc1O**

- O-H: [O]c1ccncc1C(=O)O + hydrogen atom, [H] | 4.404
- C-H: O=C(O)c1[c]nccc1O + hydrogen atom, [H] | 4.668
- C-H: O=C(O)c1cn[c]cc1O + hydrogen atom, [H] | 4.684
- C-O: O=[C]c1cnccc1O + hydroxyl radical, [OH] | 4.836
- C-C: O=[C]O + Oc1[c]cncc1 | 4.912
- O-H: [O]C(=O)c1cnccc1O + hydrogen atom, [H] | 4.933
- C-H: O=C(O)c1cnc[c]c1O + hydrogen atom, [H] | 5.023
- C-O: O=C(O)c1[c]ccnc1 + hydroxyl radical, [OH] | 5.208